Computed bond lengths and angles (gas phase, atoms numbered as in the SMILES, hydrogens last):

**C[Si](C)(C)[C@]1(Br)CC[C@H](CN)[C@@H]2CCCC[C@@H]21**

| bond | length (Å) |
| --- | --- |
| C1-Si2 | 1.867 |
| Si2-C3 | 1.877 |
| Si2-C4 | 1.868 |
| Si2-C5 | 1.914 |
| C5-Br6 | 2.013 |
| C5-C7 | 1.527 |
| C7-C8 | 1.523 |
| C8-C9 | 1.530 |
| C9-C10 | 1.529 |
| C10-N11 | 1.466 |
| C9-C12 | 1.546 |
| C12-C13 | 1.537 |
| C13-C14 | 1.529 |
| C14-C15 | 1.521 |
| C15-C16 | 1.525 |
| C16-C17 | 1.534 |
| C17-C5 | 1.540 |
| C17-C12 | 1.544 |
| C1-H18 | 1.091 |
| C1-H19 | 1.090 |
| C1-H20 | 1.091 |
| C3-H21 | 1.092 |
| C3-H22 | 1.092 |
| C3-H23 | 1.088 |
| C4-H24 | 1.091 |
| C4-H25 | 1.092 |
| C4-H26 | 1.088 |
| C7-H27 | 1.096 |
| C7-H28 | 1.091 |
| C8-H29 | 1.089 |
| C8-H30 | 1.091 |
| C9-H31 | 1.098 |
| C10-H32 | 1.092 |
| C10-H33 | 1.091 |
| N11-H34 | 1.013 |
| N11-H35 | 1.011 |
| C12-H36 | 1.094 |
| C13-H37 | 1.093 |
| C13-H38 | 1.094 |
| C14-H39 | 1.091 |
| C14-H40 | 1.090 |
| C15-H41 | 1.095 |
| C15-H42 | 1.091 |
| C16-H43 | 1.089 |
| C16-H44 | 1.092 |
| C17-H45 | 1.096 |

| angle | value (degrees) |
| --- | --- |
| C1-Si2-C3 | 111.2 |
| C1-Si2-C4 | 109.8 |
| C1-Si2-C5 | 109.6 |
| C3-Si2-C4 | 105.6 |
| C3-Si2-C5 | 110.4 |
| C4-Si2-C5 | 110.2 |
| Si2-C5-Br6 | 102.2 |
| Si2-C5-C7 | 111.7 |
| Si2-C5-C17 | 116.9 |
| Br6-C5-C7 | 107.6 |
| Br6-C5-C17 | 105.7 |
| C7-C5-C17 | 111.7 |
| C5-C7-C8 | 113.8 |
| C7-C8-C9 | 112.0 |

**C[Si](C)(C)[C@]1(Br)CC[C@@H](CN)[C@H]2CCCC[C@H]21**

| bond | length (Å) |
| --- | --- |
| C1-Si2 | 1.868 |
| Si2-C3 | 1.873 |
| Si2-C4 | 1.868 |
| Si2-C5 | 1.920 |
| C5-Br6 | 2.006 |
| C5-C7 | 1.534 |
| C7-C8 | 1.522 |
| C8-C9 | 1.522 |
| C9-C10 | 1.522 |
| C10-N11 | 1.463 |
| C9-C12 | 1.534 |
| C12-C13 | 1.531 |
| C13-C14 | 1.527 |
| C14-C15 | 1.524 |
| C15-C16 | 1.528 |
| C16-C17 | 1.535 |
| C17-C5 | 1.543 |
| C17-C12 | 1.544 |
| C1-H18 | 1.089 |
| C1-H19 | 1.092 |
| C1-H20 | 1.089 |
| C3-H21 | 1.091 |
| C3-H22 | 1.091 |
| C3-H23 | 1.092 |
| C4-H24 | 1.090 |
| C4-H25 | 1.091 |
| C4-H26 | 1.091 |
| C7-H27 | 1.098 |
| C7-H28 | 1.089 |
| C8-H29 | 1.093 |
| C8-H30 | 1.093 |
| C9-H31 | 1.097 |
| C10-H32 | 1.091 |
| C10-H33 | 1.097 |
| N11-H34 | 1.012 |
| N11-H35 | 1.011 |
| C12-H36 | 1.098 |
| C13-H37 | 1.093 |
| C13-H38 | 1.090 |
| C14-H39 | 1.096 |
| C14-H40 | 1.091 |
| C15-H41 | 1.092 |
| C15-H42 | 1.089 |
| C16-H43 | 1.095 |
| C16-H44 | 1.089 |
| C17-H45 | 1.100 |

| angle | value (degrees) |
| --- | --- |
| C1-Si2-C3 | 109.4 |
| C1-Si2-C4 | 107.5 |
| C1-Si2-C5 | 115.0 |
| C3-Si2-C4 | 109.4 |
| C3-Si2-C5 | 107.4 |
| C4-Si2-C5 | 108.0 |
| Si2-C5-Br6 | 103.6 |
| Si2-C5-C7 | 109.2 |
| Si2-C5-C17 | 114.0 |
| Br6-C5-C7 | 105.1 |
| Br6-C5-C17 | 114.7 |
| C7-C5-C17 | 109.7 |
| C5-C7-C8 | 113.5 |
| C7-C8-C9 | 110.7 |